## Calculated electron affinities of radicals (gas phase, 298.15 K, machine-learned potential, ±2 kJ/mol)

radical                            anion                               electron affinity (kJ/mol)
N[C](C(=O)NCC(F)(F)F)C1CC1         N[C-](C(=O)NCC(F)(F)F)C1CC1         113.7
N[C](Br)C(=O)NCCO                  N[C-](Br)C(=O)NCCO                  172.5
N[C](Br)C(=O)NCF                   N[C-](Br)C(=O)NCF                   181.5
NC(C(=O)N[CH]C(=O)O)C(F)(F)F       NC(C(=O)N[CH-]C(=O)O)C(F)(F)F       189.5
N[C](C(=O)NCBr)c1ccc(F)cc1         N[C-](C(=O)NCBr)c1ccc(F)cc1         194.3
NC(Br)C(=O)N[CH]C(=O)O             NC(Br)C(=O)N[CH-]C(=O)O             203.7
N[C](C(=O)NCC(=O)O)C(F)(F)F        N[C-](C(=O)NCC(=O)O)C(F)(F)F        242.6
NC(Br)C(=O)NC[O]                   NC(Br)C(=O)NC[O-]                   269.3
NC(Br)C(=O)[N]CC1CC1               NC(Br)C(=O)[N-]CC1CC1               314.4
NC(Br)C(=O)[N]Cc1ccccc1            NC(Br)C(=O)[N-]Cc1ccccc1            325.0
NC(Br)C(=O)[N]CCc1ccccc1           NC(Br)C(=O)[N-]CCc1ccccc1           326.2
NC(Br)C(=O)[N]CCO                  NC(Br)C(=O)[N-]CCO                  326.4
NC(C(=O)[N]CBr)C1CCC1              NC(C(=O)[N-]CBr)C1CCC1              326.8
NC(C(=O)[N]CC(F)(F)F)C1CC1         NC(C(=O)[N-]CC(F)(F)F)C1CC1         331.2
NC(Br)C(=O)[N]CF                   NC(Br)C(=O)[N-]CF                   343.4
NC(Br)C(=O)[N]CO                   NC(Br)C(=O)[N-]CO                   346.0
NC(Br)C(=O)[N]Cc1ccc(C(F)(F)F)cc1  NC(Br)C(=O)[N-]Cc1ccc(C(F)(F)F)cc1  350.7
NC(Br)C(=O)[N]CC(=O)O              NC(Br)C(=O)[N-]CC(=O)O              398.5
NC(C(=O)[N]CC(=O)O)C(F)(F)F        NC(C(=O)[N-]CC(=O)O)C(F)(F)F        401.9
NC(C(=O)NCC([O])=O)C(F)(F)F        NC(C(=O)NCC(=O)[O-])C(F)(F)F        409.9
NC(Br)C(=O)NCC([O])=O              NC(Br)C(=O)NCC(=O)[O-]              411.8